# Electron affinities of radicals (calculated, isolated molecules, 298.15 K, machine-learned potential, ±0.02 eV)

radical	anion	electron affinity (eV)
[NH]N1CCC(C=O)C1	[NH-]N1CCC(C=O)C1	0.521
NN1CC[C](C=O)C1	NN1CC[C-](C=O)C1	1.716